## Bonds broken and formed, calculated (gas phase, 298.15 K, bond dissociation enthalpies in kJ/mol, machine-learned potential, ±2 kJ/mol)

NCCCc1cccc(C=O)c1 + hydrogen chloride, Cl -> O=Cc1cccc(Cl)c1 + CCCN
Broken: C-C in NCCCc1cccc(C=O)c1 436, Cl-H in hydrogen chloride, Cl 431
Formed: C-Cl in O=Cc1cccc(Cl)c1 403, C-H in CCCN 424
ΔH = 867 - 827 = 40 kJ/mol

O=C(O)C1CCCC(S)N1 + ammonia, N -> NC(=O)O + SC1CCCCN1
Broken: C-C in O=C(O)C1CCCC(S)N1 357, N-H in ammonia, N 449
Formed: C-N in NC(=O)O 435, C-H in SC1CCCCN1 386
ΔH = 806 - 821 = -15 kJ/mol

CC(C)(C)c1cncnc1 + hydrogen chloride, Cl -> CC(C)(CCl)c1cncnc1 + hydrogen, [H][H]
Broken: C-H in CC(C)(C)c1cncnc1 428, Cl-H in hydrogen chloride, Cl 431
Formed: C-Cl in CC(C)(CCl)c1cncnc1 356, H-H in hydrogen, [H][H] 435
ΔH = 859 - 791 = 68 kJ/mol

OC1CCN(C2CC2)C1 + methane, C -> CN1CCC(O)C1 + cyclopropane, C1CC1
Broken: N-C in OC1CCN(C2CC2)C1 376, C-H in methane, C 438
Formed: N-C in CN1CCC(O)C1 329, C-H in cyclopropane, C1CC1 455
ΔH = 814 - 784 = 30 kJ/mol

CC(=O)NC1CCCC1S + hydrogen, [H][H] -> O=CNC1CCCC1S + methane, C
Broken: C-C in CC(=O)NC1CCCC1S 370, H-H in hydrogen, [H][H] 435
Formed: C-H in O=CNC1CCCC1S 395, C-H in methane, C 438
ΔH = 805 - 833 = -28 kJ/mol